## Computed bond lengths and angles of C[C@@]1(S(C)(=O)=O)OC[C@@H](Sc2cnsn2)CS1 (isolated molecules, atoms numbered as in the SMILES, hydrogens last)

bond	length (Å)
C1-C2	1.519
C2-S3	1.827
S3-C4	1.762
S3=O5	1.431
S3=O6	1.434
C2-O7	1.402
O7-C8	1.422
C8-C9	1.521
C9-S10	1.815
S10-C11	1.749
C11:C12	1.428
C12:N13	1.316
N13:S14	1.628
S14:N15	1.635
C9-C16	1.520
C16-S17	1.812
S17-C2	1.830
N15:C11	1.319

angle	value (degrees)
C1-C2-S3	106.9
C1-C2-O7	114.0
C1-C2-S17	112.5
S3-C2-O7	104.0
S3-C2-S17	106.1
O7-C2-S17	112.6
C2-S3-C4	104.1
C2-S3-O5	107.2
C2-S3-O6	106.5
C4-S3-O5	108.6
C4-S3-O6	109.1
O5-S3-O6	120.2
C2-O7-C8	115.5
O7-C8-C9	111.2